Computed bond dissociation enthalpy by substituent (isolated molecules, 298.15 K, machine-learned potential, ±3 kJ/mol)

substituent: molecule, product, bond dissociation enthalpy (kJ/mol)
acetyl: CC(=O)C(NC(=O)c1ccccc1)S(C)(=O)=O, CC(=O)C(NC(=O)c1c[c]ccc1)S(C)(=O)=O + [H], 473
acetoxy: CC(=O)OC(NC(=O)c1ccccc1)S(C)(=O)=O, CC(=O)OC(NC(=O)c1c[c]ccc1)S(C)(=O)=O + [H], 473
trifluoromethyl: CS(=O)(=O)C(NC(=O)c1ccccc1)C(F)(F)F, CS(=O)(=O)C(NC(=O)c1c[c]ccc1)C(F)(F)F + [H], 473
nitro: CS(=O)(=O)C(NC(=O)c1ccccc1)[N+](=O)[O-], CS(=O)(=O)C(NC(=O)c1c[c]ccc1)[N+](=O)[O-] + [H], 474
fluoro: CS(=O)(=O)C(F)NC(=O)c1ccccc1, CS(=O)(=O)C(F)NC(=O)c1c[c]ccc1 + [H], 474

formyl: NC(C(=O)OCC=O)c1ccccc1, [NH]C(C(=O)OCC=O)c1ccccc1 + [H], 423
ethyl: CCCOC(=O)C(N)c1ccccc1, CCCOC(=O)C([NH])c1ccccc1 + [H], 424
mercapto: NC(C(=O)OCS)c1ccccc1, [NH]C(C(=O)OCS)c1ccccc1 + [H], 424
trifluoromethyl: NC(C(=O)OCC(F)(F)F)c1ccccc1, [NH]C(C(=O)OCC(F)(F)F)c1ccccc1 + [H], 425
acetamido: CC(=O)NCOC(=O)C(N)c1ccccc1, CC(=O)NCOC(=O)C([NH])c1ccccc1 + [H], 425

hydroxymethyl: OCCNc1cccc(Br)c1, [NH]CCO + Brc1c[c]ccc1, 420
isopropyl: CC(C)CNc1cccc(Br)c1, CC(C)C[NH] + Brc1c[c]ccc1, 422
hydroxy: OCNc1cccc(Br)c1, [NH]CO + Brc1c[c]ccc1, 423
vinyl: C=CCNc1cccc(Br)c1, C=CC[NH] + Brc1c[c]ccc1, 425
benzyl: Brc1cccc(NCCc2ccccc2)c1, Brc1c[c]ccc1 + [NH]CCc1ccccc1, 429